Reaction enthalpies from bond strengths (computed, gas phase, 298.15 K, bond dissociation enthalpies in kcal/mol, from a machine-learned potential, ±0.5 kcal/mol)

CSC=CC(C=O)C(C)(C)C + S → CSC=CC(S)C=O + CC(C)C
Broken: C-C in CSC=CC(C=O)C(C)(C)C 60.7, S-H in S 90.9
Formed: C-S in CSC=CC(S)C=O 49.8, C-H in CC(C)C 96.8
ΔH = 151.6 - 146.6 = 5.0 kcal/mol

CSCC(=O)N(C)CN(C)C + N → CN(C)CN(C)C(=O)CN + CS
Broken: C-S in CSCC(=O)N(C)CN(C)C 70.4, N-H in N 107.2
Formed: C-N in CN(C)CN(C)C(=O)CN 82.9, S-H in CS 86.1
ΔH = 177.6 - 169.0 = 8.6 kcal/mol